**Bonds broken and formed, calculated (isolated molecules, 298.15 K, bond dissociation enthalpies in kcal/mol, ±0.6 kcal/mol)**

C=COC(C=CC(N)=O)CO + CCl → CCO + C=COC(Cl)C=CC(N)=O
Broken: C-C in C=COC(C=CC(N)=O)CO 68.7, C-Cl in CCl 83.6
Formed: C-C in CCO 87.0, C-Cl in C=COC(Cl)C=CC(N)=O 64.3
ΔH = 152.3 - 151.3 = 1.0 kcal/mol